Bonds broken and formed (calculated, isolated molecules, 298.15 K, bond dissociation enthalpies in kcal/mol, machine-learned potential, ±0.5 kcal/mol)

CCC1COC(OS(=O)(=O)O)C1 + hydrogen, [H][H] -> O=S(=O)(O)O + CCC1CCOC1
Broken: O-C in CCC1COC(OS(=O)(=O)O)C1 96.2, H-H in hydrogen, [H][H] 104.1
Formed: O-H in O=S(=O)(O)O 109.7, C-H in CCC1CCOC1 93.2
ΔH = 200.3 - 202.9 = -2.6 kcal/mol

CN(C)C1CC(Br)CO1 + chlorine, ClCl -> hydrogen chloride, Cl + CN(C)C1CC(Br)C(Cl)O1
Broken: H-C in CN(C)C1CC(Br)CO1 87.7, Cl-Cl in chlorine, ClCl 57.8
Formed: H-Cl in hydrogen chloride, Cl 103.0, C-Cl in CN(C)C1CC(Br)C(Cl)O1 77.7
ΔH = 145.5 - 180.7 = -35.2 kcal/mol